**Geometry of CC(=O)C[C@@H]1CC[C@@H](O)CC1, C9H16O2, calculated (gas phase, Å, at the energy minimum)**

Rotational constants (GHz): 2.898, 0.501, 0.460

27
CC(=O)C[C@@H]1CC[C@@H](O)CC1
H -1.9908 0.3518 1.3328
C -1.8244 -1.5983 0.4261
C -0.2980 0.3663 -0.0093
H -0.6156 -0.5839 1.8921
C 0.3182 1.6185 0.5917
H -0.1377 -2.8560 0.7927
H 0.9209 -2.5610 -1.4192
H 1.4171 -0.8752 0.3385
H 1.0407 1.3605 1.3731
C 0.1432 -1.8683 -1.0865
H -0.4498 2.2183 1.0934
H -0.9028 0.6682 -0.8697
C -1.2046 -0.3306 1.0033
H 2.6621 3.2500 0.7176
C 0.9921 2.5372 -0.4061
H 2.1591 4.3176 -0.6142
H -0.7532 -4.2670 -0.9826
H -0.4631 -1.6156 -1.9600
O 0.8716 2.3912 -1.6027
C 0.7714 -0.6053 -0.5056
H 1.3987 -0.1209 -1.2529
H 1.2155 4.2266 0.8966
H -2.4683 -1.3481 -0.4211
H -2.4435 -2.1044 1.1668
C 1.8092 3.6621 0.1772
C -0.7522 -2.5492 -0.0650
O -1.4157 -3.6842 -0.6069